Computed bonds broken and formed (gas phase, 298.15 K, bond dissociation enthalpies in kJ/mol, ±1.8 kJ/mol)

NCC=NN + water (O) -> NCO + C=NN
Broken: C-C in NCC=NN 360.2, O-H in water (O) 496.4
Formed: C-O in NCO 386.6, C-H in C=NN 424.4
ΔH = 856.6 - 811.0 = 45.6 kJ/mol